# Enthalpies of isomers (computed, gas phase, 298.15 K)

## C6H13N3S (±0.009 eV)

isomer: enthalpy above the lowest of these (eV)
NN[C@]12CCS[C@H]1CNC2: 0.000
NN[C@]12CCS[C@@H]1CNC2: 0.434

## C8H15BrS (±0.009 eV)

CS[C@@]1(Br)C[C@H](C(C)C)C1: 0.000
CS[C@@]1(Br)C[C@@H](C(C)C)C1: 0.029

## C13H17N (±0.01 eV)

Cc1ccc(/C=C\C=N\C(C)C)cc1: 0.133
Cc1ccc(/C=C/C=N\C(C)C)cc1: 0.161
Cc1ccc(/C=C/C=N/C(C)C)cc1: 0.000
Cc1ccc(/C=C\C=N/C(C)C)cc1: 0.291

## C9H10O2S (±0.02 eV)

C[S@](=O)[C@H]1O[C@@H]1c1ccccc1: 1.604
O=C(O)C[C@H]1C[C@H]1c1cccs1: 0.000
COC(=O)[C@H]1C[C@@H]1c1cccs1: 0.387
C=C[C@H](OC(C)=O)c1cccs1: 0.177
C[S@](=O)C(=O)Cc1ccccc1: 0.532
CC(=O)O[C@H]1C[C@H]1c1cccs1: 0.428
C#C[C@H](C=C)S/C=C\OC(C)=O: 2.522
C=CCOC(=O)Cc1cccs1: 0.309
C=C(/C=C/c1ccco1)[S@](C)=O: 1.947
C=C[C@H](O)S/C=C\c1ccco1: 1.565
C=C(O)CO/C=C\c1cccs1: 1.270
C=C(CO/C=C\O)c1cccs1: 1.475

## C6H11ClN2O2 (±0.009 eV)

CN[C@]1(Cl)CC[C@H]([N+](=O)[O-])C1: 0.000
CN[C@]1(Cl)CC[C@@H]([N+](=O)[O-])C1: 0.044

## C4H7NO2 (±0.007 eV)

COC(=O)/C=C\N: 0.000
COC(=O)/C=C/N: 0.173

## C14H12O (±0.011 eV)

C#CC/C(=C/C=C)C(=O)c1ccccc1: 0.029
C#CC/C(=C\C=C)C(=O)c1ccccc1: 0.000

## C10H18N2O2S (±0.011 eV)

C/C(=N\O)[C@]12CCC[C@H](O)C[C@H]1NCS2: 0.000
C/C(=N/O)[C@]12CCC[C@H](O)C[C@H]1NCS2: 0.178
C/C(=N/O)[C@]12CCC[C@@H](O)C[C@H]1NCS2: 0.141
C/C(=N/O)[C@]12CCC[C@H](O)C[C@@H]1NCS2: 0.281